Tautomeric equilibria (computed, isolated molecules, 298.15 K, machine-learned potential, ±0.4 kcal/mol)

tautomer A: tautomer B, ΔH (A to B) (kcal/mol), ΔG (A to B) (kcal/mol), B at equilibrium (%)
- CC(C=O)C[SiH3]: CC(=CO)C[SiH3], 6.0, 6.2, <1
- C#CCC(N)C(=O)O: C#CC=C(N)C(O)O, 16.2, 15.9, <1
- C#CCC(N)C(=O)O: C#CCC(=N)C(O)O, 18.6, 18.0, <1
- C#CCC(N)C(=O)O: C#CCC(N)=C(O)O, 20.8, 20.3, <1
- CCC(=O)NCC(C)C: CCC(O)=NCC(C)C, 13.6, 14.1, <1
- CCC(=O)NCC(C)C: CC=C(O)NCC(C)C, 25.4, 25.1, <1
- O=C=NCC=O: O=C=NC=CO, 4.4, 4.4, <1
- CC(C=O)CC(=O)O: CC(C=O)C=C(O)O, 22.0, 22.8, <1
- CC(C=O)CC(=O)O: CC(=CO)CC(=O)O, 6.3, 6.9, <1
- CC(C=O)CC(=O)O: CC(C=C(O)O)=CO, 27.4, 27.9, <1
- O=CCS(=O)(=O)O: O=S(=O)(O)C=CO, 3.2, 3.0, <1
- CC(=O)NC#[N+][O-]: C=C(O)NC#[N+][O-], 22.0, 21.8, <1
- O=C1CCCCC1CO: OCC1CCCC=C1O, 11.2, 11.1, <1
- O=C1CCCCC1CO: OCC1=C(O)CCCC1, 9.6, 9.3, <1